## Electron affinities of radicals (computed, gas phase, 298.15 K, machine-learned potential, ±0.02 eV)

{"radical": "CN(C)CC([CH]C=O)c1ccccc1", "anion": "CN(C)CC([CH-]C=O)c1ccccc1", "electron_affinity_ev": 1.981}
{"radical": "CN(C)C([CH]C#N)CC=O", "anion": "CN(C)C([CH-]C#N)CC=O", "electron_affinity_ev": 2.005}
{"radical": "COC(=O)C[C](C#N)CC=O", "anion": "COC(=O)C[C-](C#N)CC=O", "electron_affinity_ev": 2.024}
{"radical": "COC(C)[CH]C=O", "anion": "COC(C)[CH-]C=O", "electron_affinity_ev": 2.106}
{"radical": "COC(=O)[CH]C(CC=O)c1cccs1", "anion": "COC(=O)[CH-]C(CC=O)c1cccs1", "electron_affinity_ev": 2.115}
{"radical": "CN(C)CC(O)[CH]C=O", "anion": "CN(C)CC(O)[CH-]C=O", "electron_affinity_ev": 2.176}
{"radical": "COC(=O)CC([CH]C=O)c1cccs1", "anion": "COC(=O)CC([CH-]C=O)c1cccs1", "electron_affinity_ev": 2.256}
{"radical": "CN(C)CC([O])CC=O", "anion": "CN(C)CC([O-])CC=O", "electron_affinity_ev": 2.300}
{"radical": "COC(=O)[CH]C(CC=O)OC", "anion": "COC(=O)[CH-]C(CC=O)OC", "electron_affinity_ev": 2.308}
{"radical": "COC(=O)[CH]C(CC=O)C(F)F", "anion": "COC(=O)[CH-]C(CC=O)C(F)F", "electron_affinity_ev": 2.326}
{"radical": "COC(=O)CC([CH]C=O)OC", "anion": "COC(=O)CC([CH-]C=O)OC", "electron_affinity_ev": 2.336}
{"radical": "COC([CH]C=O)CCCO", "anion": "COC([CH-]C=O)CCCO", "electron_affinity_ev": 2.383}
{"radical": "COC(CC=O)CCC[O]", "anion": "COC(CC=O)CCC[O-]", "electron_affinity_ev": 2.384}
{"radical": "COC(=O)CC([CH]C=O)C(F)F", "anion": "COC(=O)CC([CH-]C=O)C(F)F", "electron_affinity_ev": 2.388}
{"radical": "COC([CH]C=O)CCO", "anion": "COC([CH-]C=O)CCO", "electron_affinity_ev": 2.426}
{"radical": "CN(C)C([CH]C=O)CC#N", "anion": "CN(C)C([CH-]C=O)CC#N", "electron_affinity_ev": 2.476}
{"radical": "COC(=O)[C](CC=O)Cc1ccc([N+](=O)[O-])cc1", "anion": "COC(=O)[C-](CC=O)Cc1ccc([N+](=O)[O-])cc1", "electron_affinity_ev": 2.493}
{"radical": "COC(=O)C([CH]C=O)Cc1ccc([N+](=O)[O-])cc1", "anion": "COC(=O)C([CH-]C=O)Cc1ccc([N+](=O)[O-])cc1", "electron_affinity_ev": 2.543}
{"radical": "COC(=O)[CH]C(C#N)CC=O", "anion": "COC(=O)[CH-]C(C#N)CC=O", "electron_affinity_ev": 2.573}
{"radical": "COC(=O)CC(C#N)[CH]C=O", "anion": "COC(=O)CC(C#N)[CH-]C=O", "electron_affinity_ev": 2.604}
{"radical": "CN(C)C([CH]C=O)C[N+](=O)[O-]", "anion": "CN(C)C([CH-]C=O)C[N+](=O)[O-]", "electron_affinity_ev": 2.605}